## Computed enthalpies of homolysis of CC(N=[N+]=[N-])c1ccccc1 (isolated molecules, 298.15 K, from a machine-learned potential, ±0.02 eV)

bond: radicals formed; enthalpy of homolysis (eV)
- C-N: C[CH]c1ccccc1 + [N]=[N+]=[N-]; 2.642
- C-C: methyl radical, [CH3] + [N-]=[N+]=N[CH]c1ccccc1; 3.130
- C-H: C[C](N=[N+]=[N-])c1ccccc1 + hydrogen atom, [H]; 3.646
- C-C: C[CH]N=[N+]=[N-] + phenyl radical, [c]1ccccc1; 4.052
- C-H: [CH2]C(N=[N+]=[N-])c1ccccc1 + hydrogen atom, [H]; 4.478
- C-H: CC(N=[N+]=[N-])c1c[c]ccc1 + hydrogen atom, [H]; 4.888
- C-H: CC(N=[N+]=[N-])c1[c]cccc1 + hydrogen atom, [H]; 4.891
- C-H: CC(N=[N+]=[N-])c1cc[c]cc1 + hydrogen atom, [H]; 4.900